Conformers, calculated (isolated molecules, atoms numbered as in the SMILES, hydrogens last, machine-learned potential, ±0.4 kJ/mol):

**S[C@H]1CCC=C[C@H]1c1ccncc1**

conformer	shape	ΔE (kJ/mol)
1	H14-S1-C2-C3 -62°; C6-C7-C8-C9 -142°	0.0
2	H14-S1-C2-C3 171°; C6-C7-C8-C9 32°	3.5
3	H14-S1-C2-C3 72°; C6-C7-C8-C9 40°	4.1
4	H14-S1-C2-C3 47°; C6-C7-C8-C9 30°	7.2
5	H14-S1-C2-C3 -77°; C6-C7-C8-C9 -47°	15.8

**S[C@H]1CCC=C[C@@H]1c1ccncc1**

conformer	shape	ΔE (kJ/mol)
1	H14-S1-C2-C3 -178°; C6-C7-C8-C9 -53°	0.0
2	H14-S1-C2-C3 -73°; C6-C7-C8-C9 154°	2.2
3	H14-S1-C2-C3 -52°; C6-C7-C8-C9 130°	3.5
4	H14-S1-C2-C3 63°; C6-C7-C8-C9 154°	6.0

**[SiH3][C@H]1C=CCCC1**

conformer	shape	ΔE (kJ/mol)
1	differs in other angles	0.0
2	differs in other angles	0.3

**[SiH3][C@H]1CCC=C[C@H]1Oc1ccccc1**

conformer	shape	ΔE (kJ/mol)
1	C6-C7-O8-C9 -72°; C7-O8-C9-C10 -8°	0.0
2	C6-C7-O8-C9 -163°; C7-O8-C9-C10 -174°	2.1
3	C6-C7-O8-C9 -77°; C7-O8-C9-C10 180°	2.9
4	C6-C7-O8-C9 -72°; C7-O8-C9-C10 -72°	4.9

**[SiH3][C@H]1CCC=C[C@@H]1Oc1ccccc1**

conformer	shape	ΔE (kJ/mol)
1	C6-C7-O8-C9 77°; C7-O8-C9-C10 -1°	0.0
2	C6-C7-O8-C9 159°; C7-O8-C9-C10 0°	0.5
3	C6-C7-O8-C9 75°; C7-O8-C9-C10 -178°	4.1
4	C6-C7-O8-C9 73°; C7-O8-C9-C10 60°	6.5
5	C6-C7-O8-C9 -68°; C7-O8-C9-C10 17°	7.9

**CC(=O)ON1C=CNC=C1**

conformer	shape	ΔE (kJ/mol)
1	C1-C2-O4-N5 -180°; C2-O4-N5-C6 -117°	0.0
2	C1-C2-O4-N5 0°; C2-O4-N5-C6 -121°	2.8